Computed enthalpies of isomers of C11H14O2S (gas phase, 298.15 K, from a machine-learned potential, ±0.2 kcal/mol)

isomer: ΔH relative to the lowest isomer listed (kcal/mol)
CS(=O)(=O)C/C=C/Cc1ccccc1: 0.0
CS(=O)(=O)C/C=C\Cc1ccccc1: 0.7